## Computed electron affinities of radicals (gas phase, 298.15 K, machine-learned potential, ±0.02 eV)

radical: anion, electron affinity (eV)
- C[C](C)S(C)(=O)=O: C[C-](C)S(C)(=O)=O, 1.693
- CCC1C[C](C#N)CCC1=O: CCC1C[C-](C#N)CCC1=O, 1.712
- CC[C]1CC(C#N)CCC1=O: CC[C-]1CC(C#N)CCC1=O, 2.033
- CCC1CC(C#N)C[CH]C1=O: CCC1CC(C#N)C[CH-]C1=O, 2.181
- [CH2]S(=O)(=O)C(C)C: [CH2-]S(=O)(=O)C(C)C, 2.244
- [CH2]C(=O)NC=CC(=O)OCCCl: [CH2-]C(=O)NC=CC(=O)OCCCl, 2.453
- CC(=O)[N]C=CC(=O)OCCCl: CC(=O)[N-]C=CC(=O)OCCCl, 3.264
- [C]#Cc1ccc(F)cc1: [C-]#Cc1ccc(F)cc1, 3.264